Conformers of Cl[C@H](Br)COc1ccccc1, calculated (gas phase, atoms numbered as in the SMILES, hydrogens last, machine-learned potential, ±0.004 eV):

conformer: shape, ΔE (eV)
- 1: Cl1-C2-C4-O5 -66°; C2-C4-O5-C6 179°; C4-O5-C6-C7 -2°, 0.000
- 2: Cl1-C2-C4-O5 -174°; C2-C4-O5-C6 -176°; C4-O5-C6-C7 175°, 0.004
- 3: Cl1-C2-C4-O5 -63°; C2-C4-O5-C6 -76°; C4-O5-C6-C7 -5°, 0.008
- 4: Cl1-C2-C4-O5 62°; C2-C4-O5-C6 179°; C4-O5-C6-C7 1°, 0.057
- 5: Cl1-C2-C4-O5 -66°; C2-C4-O5-C6 172°; C4-O5-C6-C7 90°, 0.101